**Calculated heats of reaction (isolated molecules, 298.15 K, from a machine-learned potential, ±0.6 kcal/mol)**

reaction,type,ΔH (kcal/mol),ΔG (kcal/mol)
CC(=O)OC(C#N)C[SiH3] + O -> CC(=O)O + N#CC(O)C[SiH3],hydrolysis of the C(=O)-O bond,2.0,0.7
CC(=O)OC(C#N)C[SiH3] + O -> CC(=O)OC(C[SiH3])C(N)=O,addition of water to the C≡N bond,-22.6,-10.9